Conformers (computed, isolated molecules, atoms numbered as in the SMILES, hydrogens last, from a machine-learned potential, ±0.1 kcal/mol)

C(=C/c1ccncc1)/OCc1ccccc1:

conformer	shape	ΔE (kcal/mol)
1	C1-C2-C3-C4 178°; C2-C1-O9-C10 -175°; C1-O9-C10-C11 68°; O9-C10-C11-C12 -145°	0.00
2	C1-C2-C3-C4 176°; C2-C1-O9-C10 -177°; C1-O9-C10-C11 66°; O9-C10-C11-C12 -143°	0.04
3	C1-C2-C3-C4 179°; C2-C1-O9-C10 180°; C1-O9-C10-C11 177°; O9-C10-C11-C12 121°	0.67
4	C1-C2-C3-C4 -179°; C2-C1-O9-C10 -177°; C1-O9-C10-C11 -171°; O9-C10-C11-C12 -138°	0.68
5	C1-C2-C3-C4 -173°; C2-C1-O9-C10 179°; C1-O9-C10-C11 -174°; O9-C10-C11-C12 -146°	0.71

C=C(C)/C=C/OCC(=C)C:

conformer	shape	ΔE (kcal/mol)
1	C1-C2-C4-C5 -179°; C4-C5-O6-C7 0°; C5-O6-C7-C8 -178°; O6-C7-C8-C9 -123°	0.00
2	C1-C2-C4-C5 179°; C4-C5-O6-C7 0°; C5-O6-C7-C8 73°; O6-C7-C8-C9 -141°	0.28
3	C1-C2-C4-C5 180°; C4-C5-O6-C7 -175°; C5-O6-C7-C8 67°; O6-C7-C8-C9 -126°	0.80
4	C1-C2-C4-C5 -180°; C4-C5-O6-C7 175°; C5-O6-C7-C8 -78°; O6-C7-C8-C9 -2°	1.18
5	C1-C2-C4-C5 179°; C4-C5-O6-C7 -168°; C5-O6-C7-C8 -171°; O6-C7-C8-C9 -125°	1.76

C=C(C)/C=C\OCC(=C)C:

conformer	shape	ΔE (kcal/mol)
1	C1-C2-C4-C5 180°; C4-C5-O6-C7 166°; C5-O6-C7-C8 -68°; O6-C7-C8-C9 131°	0.00
2	C1-C2-C4-C5 -178°; C4-C5-O6-C7 -169°; C5-O6-C7-C8 180°; O6-C7-C8-C9 129°	0.77
3	C1-C2-C4-C5 -179°; C4-C5-O6-C7 -170°; C5-O6-C7-C8 -171°; O6-C7-C8-C9 -125°	0.79
4	C1-C2-C4-C5 180°; C4-C5-O6-C7 -177°; C5-O6-C7-C8 -180°; O6-C7-C8-C9 0°	0.80

C=C(C)/C=C/OCC1CCC1:

conformer	shape	ΔE (kcal/mol)
1	C1-C2-C4-C5 180°; C4-C5-O6-C7 0°; C5-O6-C7-C8 180°; O6-C7-C8-C9 -53°	0.00
2	C1-C2-C4-C5 -180°; C4-C5-O6-C7 0°; C5-O6-C7-C8 180°; O6-C7-C8-C9 -174°	0.10
3	C1-C2-C4-C5 -180°; C4-C5-O6-C7 7°; C5-O6-C7-C8 -96°; O6-C7-C8-C9 -55°	1.89
4	C1-C2-C4-C5 -180°; C4-C5-O6-C7 169°; C5-O6-C7-C8 177°; O6-C7-C8-C9 69°	1.92
5	C1-C2-C4-C5 180°; C4-C5-O6-C7 159°; C5-O6-C7-C8 -75°; O6-C7-C8-C9 -169°	1.93